Distorted molecules, calculated positions (Å) and forces (eV/Å, ±0.009). Atoms in the order of the SMILES, hydrogens last

**N#CC[C@H](C#N)CC(N)=O**

Energy above the relaxed shape: 5.780 eV

atom x y z Fx Fy Fz
N1 -2.610 1.307 -0.526 -31.630 -3.549 5.753
C2 -1.638 1.408 -0.715 34.955 4.693 -5.185
C3 0.015 1.649 -0.732 -8.344 -9.320 1.482
C4 0.585 0.313 -0.974 1.782 -3.084 -1.748
C5 0.403 -0.216 -2.378 0.043 1.097 1.500
N6 0.224 -0.543 -3.466 -0.059 -0.336 -0.600
C7 0.208 -0.894 -0.015 -2.868 -0.711 -0.143
C8 0.482 -0.572 1.420 7.294 5.523 -3.371
N9 -0.049 -1.235 2.314 -4.962 -4.776 8.848
O10 1.472 0.251 1.690 -3.338 -2.000 -0.881
H11 0.329 1.873 0.149 1.159 1.494 6.033
H12 0.172 2.379 -1.255 2.029 7.187 -6.718
H13 1.649 0.482 -0.849 0.395 -0.377 -0.003
H14 0.654 -1.955 -0.184 -0.247 2.200 -0.394
H15 -0.956 -1.100 -0.071 2.082 0.493 -0.275
H16 0.197 -0.994 3.433 -0.725 -0.832 -4.418
H17 -0.871 -1.961 2.186 2.434 2.296 0.119

Bond to hydrogen, length, relaxed length, force on H away from its neighbour:
C3–H11 0.962 1.088 6.253
C3–H12 0.912 1.088 9.959
C4–H13 1.085 1.089 0.328
C7–H14 1.163 1.091 -2.044
C7–H15 1.183 1.092 -2.121
N9–H16 1.171 1.004 -4.546
N9–H17 1.104 1.001 -3.335

**C#CCC(=O)OCc1ccc(Cl)cc1**

Energy above the relaxed shape: 6.259 eV

atom x y z Fx Fy Fz
C1 -2.689 3.021 -2.806 -6.504 4.083 -2.940
C2 -1.586 2.641 -2.623 -3.233 0.217 -0.318
C3 -0.449 2.145 -2.191 5.228 -2.595 2.752
C4 -0.394 1.573 -0.456 -6.530 4.290 -9.380
O5 -1.426 1.556 0.056 -3.156 -0.874 3.394
O6 0.743 1.403 -0.240 8.957 -2.272 1.438
C7 1.011 0.864 1.100 -4.971 -2.079 -3.869
C8 0.891 -0.524 1.166 -3.135 -5.294 0.024
C9 -0.411 -1.121 1.429 2.725 5.665 0.199
C10 -0.689 -2.401 1.590 2.896 0.425 -1.619
C11 0.236 -3.285 1.212 6.052 0.892 -0.662
Cl12 0.149 -4.909 1.407 -0.773 -2.676 0.195
C13 1.601 -2.809 0.853 0.753 -0.127 -1.048
C14 1.903 -1.423 0.784 -3.423 -1.182 1.191
H15 -3.620 3.694 -3.298 3.146 -2.557 1.918
H16 -0.109 1.308 -2.793 0.166 -0.296 0.093
H17 0.205 2.968 -2.426 1.458 0.082 0.721
H18 0.459 1.513 1.560 -3.445 2.544 4.197
H19 1.882 1.082 1.199 10.328 2.822 1.399
H20 -1.118 -0.323 1.575 -0.752 -0.323 0.313
H21 -1.588 -2.591 1.863 -5.648 -1.982 1.719
H22 2.514 -3.488 0.511 -2.615 0.959 0.916
H23 2.721 -0.988 0.344 2.477 0.281 -0.634

Bond to hydrogen, length, relaxed length, force on H away from its neighbour:
C1–H15 1.250 1.061 -4.476
C3–H16 1.086 1.091 0.229
C3–H17 1.077 1.090 0.791
C7–H18 0.968 1.087 5.663
C7–H19 0.903 1.086 10.793
C9–H20 1.076 1.080 0.297
C10–H21 0.959 1.079 6.180
C13–H22 1.188 1.081 -2.821
C14–H23 1.026 1.082 2.367